Bond lengths and angles (computed, gas phase, atoms numbered as in the SMILES, hydrogens last):

**C#Cc1ccc2c(C(C)(C)C)c[nH]c2c1**

bond: length (Å)
- C1#C2: 1.208
- C2-C3: 1.431
- C3:C4: 1.413
- C4:C5: 1.380
- C5:C6: 1.405
- C6:C7: 1.443
- C7-C8: 1.508
- C8-C9: 1.532
- C8-C10: 1.527
- C8-C11: 1.532
- C7:C12: 1.370
- C12:N13: 1.377
- N13:C14: 1.370
- C14:C15: 1.391
- C15:C3: 1.390
- C14:C6: 1.414

angle: value (degrees)
- C1-C2-C3: 179.7
- C2-C3-C4: 119.7
- C2-C3-C15: 119.9
- C4-C3-C15: 120.4
- C3-C4-C5: 121.3
- C4-C5-C6: 119.5
- C5-C6-C7: 134.7
- C5-C6-C14: 118.1
- C7-C6-C14: 107.3
- C6-C7-C8: 127.6
- C6-C7-C12: 105.8
- C8-C7-C12: 126.6
- C7-C8-C9: 109.9
- C7-C8-C10: 110.5

**C#Cc1ccc2c(CO)c[nH]c2c1**

bond: length (Å)
- C1#C2: 1.208
- C2-C3: 1.431
- C3:C4: 1.415
- C4:C5: 1.380
- C5:C6: 1.401
- C6:C7: 1.436
- C7-C8: 1.488
- C8-O9: 1.424
- C7:C10: 1.369
- C10:N11: 1.375
- N11:C12: 1.375
- C12:C13: 1.392
- C13:C3: 1.391
- C12:C6: 1.410

angle: value (degrees)
- C1-C2-C3: 179.7
- C2-C3-C4: 119.5
- C2-C3-C13: 119.7
- C4-C3-C13: 120.8
- C3-C4-C5: 121.3
- C4-C5-C6: 118.8
- C5-C6-C7: 133.6
- C5-C6-C12: 119.2
- C7-C6-C12: 107.2
- C6-C7-C8: 126.8
- C6-C7-C10: 106.4
- C8-C7-C10: 126.8
- C7-C8-O9: 112.8
- C7-C10-N11: 109.9

**C#Cc1ccc2c(N)c[nH]c2c1**

bond: length (Å)
- C1#C2: 1.208
- C2-C3: 1.431
- C3:C4: 1.415
- C4:C5: 1.380
- C5:C6: 1.401
- C6:C7: 1.432
- C7-N8: 1.405
- C7:C9: 1.368
- C9:N10: 1.387
- N10:C11: 1.367
- C11:C12: 1.392
- C12:C3: 1.391
- C11:C6: 1.412

angle: value (degrees)
- C1-C2-C3: 179.8
- C2-C3-C4: 119.5
- C2-C3-C12: 119.7
- C4-C3-C12: 120.8
- C3-C4-C5: 121.1
- C4-C5-C6: 119.0
- C5-C6-C7: 133.6
- C5-C6-C11: 119.4
- C7-C6-C11: 107.0
- C6-C7-N8: 124.5
- C6-C7-C9: 106.9
- N8-C7-C9: 128.4
- C7-C9-N10: 109.3
- C9-N10-C11: 109.1

**C#Cc1ccc2c(O)c[nH]c2c1**

bond: length (Å)
- C1#C2: 1.208
- C2-C3: 1.430
- C3:C4: 1.415
- C4:C5: 1.379
- C5:C6: 1.402
- C6:C7: 1.428
- C7-O8: 1.363
- C7:C9: 1.365
- C9:N10: 1.386
- N10:C11: 1.367
- C11:C12: 1.392
- C12:C3: 1.391
- C11:C6: 1.414

angle: value (degrees)
- C1-C2-C3: 179.7
- C2-C3-C4: 119.4
- C2-C3-C12: 119.8
- C4-C3-C12: 120.8
- C3-C4-C5: 121.1
- C4-C5-C6: 119.0
- C5-C6-C7: 134.3
- C5-C6-C11: 119.4
- C7-C6-C11: 106.3
- C6-C7-O8: 127.6
- C6-C7-C9: 107.9
- O8-C7-C9: 124.5
- C7-C9-N10: 108.6
- C9-N10-C11: 109.4

**C=Cc1c[nH]c2cc(C#N)ccc12**

bond: length (Å)
- C1=C2: 1.338
- C2-C3: 1.453
- C3:C4: 1.374
- C4:N5: 1.370
- N5:C6: 1.373
- C6:C7: 1.389
- C7:C8: 1.389
- C8-C9: 1.434
- C9#N10: 1.159
- C8:C11: 1.409
- C11:C12: 1.381
- C12:C13: 1.403
- C13:C3: 1.442
- C13:C6: 1.415

angle: value (degrees)
- C1-C2-C3: 127.7
- C2-C3-C4: 122.9
- C2-C3-C13: 131.2
- C4-C3-C13: 105.9
- C3-C4-N5: 110.5
- C4-N5-C6: 108.9
- N5-C6-C7: 129.2
- N5-C6-C13: 107.7
- C7-C6-C13: 123.1
- C6-C7-C8: 117.0
- C7-C8-C9: 119.2
- C7-C8-C11: 121.3
- C9-C8-C11: 119.4
- C8-C9-N10: 179.9

**C=Cc1c[nH]c2cc(C(C)=O)ccc12**

bond: length (Å)
- C1=C2: 1.338
- C2-C3: 1.453
- C3:C4: 1.375
- C4:N5: 1.368
- N5:C6: 1.375
- C6:C7: 1.386
- C7:C8: 1.389
- C8-C9: 1.492
- C9-C10: 1.508
- C9=O11: 1.216
- C8:C12: 1.409
- C12:C13: 1.383
- C13:C14: 1.403
- C14:C3: 1.442
- C14:C6: 1.416

angle: value (degrees)
- C1-C2-C3: 127.6
- C2-C3-C4: 122.9
- C2-C3-C14: 131.2
- C4-C3-C14: 105.9
- C3-C4-N5: 110.5
- C4-N5-C6: 109.0
- N5-C6-C7: 129.2
- N5-C6-C14: 107.7
- C7-C6-C14: 123.1
- C6-C7-C8: 117.7
- C7-C8-C9: 117.7
- C7-C8-C12: 120.3
- C9-C8-C12: 122.1
- C8-C9-C10: 118.6